Computed enthalpies of isomers (isolated molecules, 298.15 K)

C13H22N4 (±1.1 kJ/mol)

isomer	enthalpy above the lowest of these (kJ/mol)
c1n[nH]nc1CCC[C@H]1CCN[C@H]2CC[C@H]2C1	0
c1n[nH]nc1CCC[C@H]1CCN[C@H]2CC[C@@H]2C1	8
c1n[nH]nc1CCC[C@H]1CCN[C@@H]2CC[C@H]2C1	8
c1n[nH]nc1CCC[C@H]1CCN[C@@H]2CC[C@@H]2C1	9

C14H22O (±1 kJ/mol)

isomer	enthalpy above the lowest of these (kJ/mol)
C=C[C@H](OC/C=C/C1CCC1)C1CCC1	0
C=C[C@H](OC/C=C\C1CCC1)C1CCC1	8

C8H10 (±0.8 kJ/mol)

isomer	enthalpy above the lowest of these (kJ/mol)
C=C(C)/C=C/C#CC	0
C=C(C)/C=C\C#CC	7

C3H5F2N3 (±1.5 kJ/mol)

isomer	enthalpy above the lowest of these (kJ/mol)
FC(F)[C@H]1CN=NN1	0
FC(F)N1CCN=N1	0
[N-]=[N+]=NCCC(F)F	17

C2H5O4P (±1.4 kJ/mol)

isomer	enthalpy above the lowest of these (kJ/mol)
C=COP(=O)(O)O	0
O=CCP(=O)(O)O	15

C7H8O2S (±0.8 kJ/mol)

isomer	enthalpy above the lowest of these (kJ/mol)
O=C(O)[C@@H]1C=C[C@H](S)C=C1	0
O=C(O)[C@@H]1C=C[C@@H](S)C=C1	0

C14H17NO3 (±1.2 kJ/mol)

isomer	enthalpy above the lowest of these (kJ/mol)
O=C(Oc1ccccc1)[C@]12CCCC[C@H]1NCO2	0
O=C(Oc1ccccc1)[C@]12CCCC[C@@H]1NCO2	7

C12H14O3 (±1 kJ/mol)

isomer	enthalpy above the lowest of these (kJ/mol)
C=C(CO/C=C/CO)Oc1ccccc1	0
C=C(CO/C=C\CO)Oc1ccccc1	3